**Calculated bonds broken and formed (isolated molecules, 298.15 K, bond dissociation enthalpies in kJ/mol, machine-learned potential, ±2 kJ/mol)**

CNC(=O)C(N)C(=O)O + hydrogen fluoride, F → NF + CNC(=O)CC(=O)O; broken N-C in CNC(=O)C(N)C(=O)O 349.0, F-H in hydrogen fluoride, F 570.3; formed N-F in NF 291.8, C-H in CNC(=O)CC(=O)O 387.8; ΔH 919.3 - 679.6 = 239.7 kJ/mol

CNC(=O)C(N)C(C)C + hydrogen, [H][H] → ammonia, N + CNC(=O)CC(C)C; broken N-C in CNC(=O)C(N)C(C)C 347.3, H-H in hydrogen, [H][H] 435.4; formed N-H in ammonia, N 448.6, C-H in CNC(=O)CC(C)C 397.1; ΔH 782.7 - 845.7 = -63.0 kJ/mol

CNC(=O)C(N)C(N)=O + chloromethane, CCl → CNC(=O)C(C)C(N)=O + NCl; broken C-N in CNC(=O)C(N)C(N)=O 352.0, C-Cl in chloromethane, CCl 349.7; formed C-C in CNC(=O)C(C)C(N)=O 342.2, N-Cl in NCl 256.4; ΔH 701.7 - 598.6 = 103.1 kJ/mol